**Computed reaction enthalpies from bond strengths (isolated molecules, 298.15 K, bond dissociation enthalpies in kJ/mol, from a machine-learned potential, ±2 kJ/mol)**

O=C(C=CF)OCCl + [H][H] -> O=C(O)C=CF + CCl
Broken: O-C in O=C(C=CF)OCCl 365, H-H in [H][H] 435
Formed: O-H in O=C(O)C=CF 463, C-H in CCl 415
ΔH = 800 - 878 = -78 kJ/mol

O=C(C=CF)OCc1ccco1 + CCl -> C + O=C(C=CF)OCc1ccc(Cl)o1
Broken: H-C in O=C(C=CF)OCc1ccco1 501, C-Cl in CCl 350
Formed: H-C in C 438, C-Cl in O=C(C=CF)OCc1ccc(Cl)o1 423
ΔH = 851 - 861 = -10 kJ/mol

O=C(C=CS)OCC(F)(F)F + C -> CC(=O)C=CS + OCC(F)(F)F
Broken: C-O in O=C(C=CS)OCC(F)(F)F 421, C-H in C 438
Formed: C-C in CC(=O)C=CS 360, O-H in OCC(F)(F)F 450
ΔH = 859 - 810 = 49 kJ/mol

O=C(C=C[SiH3])OCC(F)(F)F + C -> CC(=O)OCC(F)(F)F + C=C[SiH3]
Broken: C-C in O=C(C=C[SiH3])OCC(F)(F)F 436, C-H in C 438
Formed: C-C in CC(=O)OCC(F)(F)F 403, C-H in C=C[SiH3] 451
ΔH = 874 - 854 = 20 kJ/mol

O=C(C=Cc1ccc(Cl)cc1)OC[N+](=O)[O-] + C -> CC=CC(=O)OC[N+](=O)[O-] + Clc1ccccc1
Broken: C-C in O=C(C=Cc1ccc(Cl)cc1)OC[N+](=O)[O-] 502, C-H in C 438
Formed: C-C in CC=CC(=O)OC[N+](=O)[O-] 439, C-H in Clc1ccccc1 475
ΔH = 940 - 914 = 26 kJ/mol

O=C(C=Cc1ccc(F)cc1)OCC(F)F + Br -> FC(F)CBr + O=C(O)C=Cc1ccc(F)cc1
Broken: C-O in O=C(C=Cc1ccc(F)cc1)OCC(F)F 373, Br-H in Br 365
Formed: C-Br in FC(F)CBr 293, O-H in O=C(O)C=Cc1ccc(F)cc1 459
ΔH = 738 - 752 = -14 kJ/mol

O=C(C=Cc1ccc(F)cc1)OCO + C -> COCO + O=CC=Cc1ccc(F)cc1
Broken: O-C in O=C(C=Cc1ccc(F)cc1)OCO 413, C-H in C 438
Formed: O-C in COCO 346, C-H in O=CC=Cc1ccc(F)cc1 379
ΔH = 851 - 725 = 126 kJ/mol